Calculated bonds broken and formed (gas phase, 298.15 K, bond dissociation enthalpies in kJ/mol, machine-learned potential, ±2 kJ/mol)

COC1CCN(C(N)=O)C(=O)C1 + hydrogen sulfide, S -> NC(=O)N1CCC(S)CC1=O + methanol, CO: ΔH -4 kJ/mol
  broken: C-O in COC1CCN(C(N)=O)C(=O)C1 355, S-H in hydrogen sulfide, S 380
  formed: C-S in NC(=O)N1CCC(S)CC1=O 301, O-H in methanol, CO 438

COC1CCN(C)C(=O)C1 + hydrogen fluoride, F -> fluoromethane, CF + COC1CCNC(=O)C1: ΔH 44 kJ/mol
  broken: C-N in COC1CCN(C)C(=O)C1 384, F-H in hydrogen fluoride, F 570
  formed: C-F in fluoromethane, CF 461, N-H in COC1CCNC(=O)C1 449

COC1CCN(C2CC2)C(=O)C1 + hydrogen chloride, Cl -> chlorocyclopropane, ClC1CC1 + COC1CCNC(=O)C1: ΔH 17 kJ/mol
  broken: C-N in COC1CCN(C2CC2)C(=O)C1 419, Cl-H in hydrogen chloride, Cl 431
  formed: C-Cl in chlorocyclopropane, ClC1CC1 384, N-H in COC1CCNC(=O)C1 449

COC1CCN(CN)C(=O)C1 + water, O -> COC1CCN(O)C(=O)C1 + methylamine, CN: ΔH 179 kJ/mol
  broken: N-C in COC1CCN(CN)C(=O)C1 370, O-H in water, O 496
  formed: N-O in COC1CCN(O)C(=O)C1 299, C-H in methylamine, CN 388

COC1CCN(O)C(=O)C1 + hydrogen, [H][H] -> methanol, CO + O=C1CCCCN1O: ΔH -55 kJ/mol
  broken: O-C in COC1CCN(O)C(=O)C1 363, H-H in hydrogen, [H][H] 435
  formed: O-H in methanol, CO 438, C-H in O=C1CCCCN1O 415